## Computed reaction thermochemistry (gas phase, 298.15 K, ±2 to 5 kJ/mol)

reaction: type | reaction enthalpy (kJ/mol)
ON=C(c1nccnn1)C1CCC2CCCCC2CC1 + O (water) = O=C(c1nccnn1)C1CCC2CCCCC2CC1 + NO (hydroxylamine): reverse of the oxime formation | 40.3
O=C(c1ncc([N+](=O)[O-])nn1)C1CCC2CCCCC2CC1 + O (water) = O=C(c1nccnn1)C1CCC2CCCCC2CC1 + O[N+](=O)[O-] (nitric acid): reverse of the nitration of the aromatic ring with nitric acid | 90.5
CC1CCC2CCCCC2CC1 + O=Cc1nccnn1 = O=C(c1nccnn1)C1CCC2CCCCC2CC1 + C (methane): reverse of the exchange of groups with methane | -40.3
O=C(c1ncc(Cl)nn1)C1CCC2CCCCC2CC1 + Cl (hydrogen chloride) = O=C(c1nccnn1)C1CCC2CCCCC2CC1 + ClCl (chlorine): reverse of the chlorination of the aromatic ring | 115.9
CC#CC(C)C(N)Br = CC#CC(C)=CN + Br (hydrogen bromide): reverse of the addition of hydrogen bromide to the C=C bond | 49.9
CC=CC(C)=CN = CC#CC(C)=CN + [H][H] (hydrogen): reverse of the hydrogenation of the C#C bond to C=C | 158.4
CC#CC(C)(O)CN = CC#CC(C)=CN + O (water): reverse of the addition of water to the C=C bond | 14.0
CC#CC(=CN)CCl + Cl (hydrogen chloride) = CC#CC(C)=CN + ClCl (chlorine): reverse of the chlorination of a saturated carbon | 119.5
CC(CC=CC[N+](=O)[O-])=NO + O (water) = CC(=O)CC=CC[N+](=O)[O-] + NO (hydroxylamine): reverse of the oxime formation | 45.9
CC(=O)C(Cl)C=CC[N+](=O)[O-] + Cl (hydrogen chloride) = CC(=O)CC=CC[N+](=O)[O-] + ClCl (chlorine): reverse of the chlorination of a saturated carbon | 110.1
CC(O)CC=CC[N+](=O)[O-] = CC(=O)CC=CC[N+](=O)[O-] + [H][H] (hydrogen): reverse of the hydrogenation of the C=O bond | 66.1
CC(=O)CC(Br)C(Br)C[N+](=O)[O-] = CC(=O)CC=CC[N+](=O)[O-] + BrBr (bromine): reverse of the addition of bromine to the C=C bond | 115.9